Deprotonation enthalpies of C=C(C)C1CCC(C(F)(F)F)C1=O, computed (gas phase, 298.15 K, machine-learned potential, ±2 kJ/mol)

ion formed: atom | deprotonation enthalpy (kJ/mol)
- C=C(C)[C-]1CCC(C(F)(F)F)C1=O: C | 1426.6
- C=C(C)C1CC[C-](C(F)(F)F)C1=O: C | 1448.1